Calculated positions (Å), relaxed molecules. Atoms in the order of the SMILES, hydrogens last

## C[S@](=O)[C@@H](O)/C=C/B(O)O

Bonds of each atom but hydrogen, with their lengths:
C1: S2 1.793, H11 1.087, H12 1.090, H13 1.088
S2: C1 1.793, O3 1.494, C4 1.867
O3: S2 1.494
C4: S2 1.867, O5 1.386, C6 1.494, H14 1.091
O5: C4 1.386, H15 0.976
C6: C4 1.494, C7 1.338, H16 1.086
C7: C6 1.338, B8 1.553, H17 1.083
B8: C7 1.553, O9 1.366, O10 1.370
O9: B8 1.366, H18 0.957
O10: B8 1.370, H19 0.957

Angles: C1–S2–O3 106°, C1–S2–C4 96°, O3–S2–C4 101°, S2–C4–O5 106°, S2–C4–C6 107°, O5–C4–C6 115°, C4–C6–C7 124°, C6–C7–B8 122°, C7–B8–O9 118°, C7–B8–O10 118°, O9–B8–O10 124°

C4 [C@@H]: H14, O5, C6 clockwise seen from S2
C6=C7 E: C4 and B8 on opposite sides

C1: at (-2.562, 2.163, -1.078)
S2: at (-1.184, 1.072, -1.435)
O3: at (-1.790, -0.227, -1.855)
C4: at (-0.750, 0.712, 0.345)
O5: at (-1.741, -0.138, 0.809)
C6: at (0.634, 0.150, 0.360)
C7: at (0.935, -1.107, 0.704)
B8: at (2.393, -1.642, 0.667)
O9: at (2.600, -2.949, 1.005)
O10: at (3.391, -0.778, 0.300)
H11: at (-3.210, 1.678, -0.352)
H12: at (-2.176, 3.109, -0.699)
H13: at (-3.089, 2.323, -2.016)
H14: at (-0.800, 1.660, 0.883)
H15: at (-1.978, -0.702, 0.048)
H16: at (1.419, 0.830, 0.044)
H17: at (0.127, -1.757, 1.017)
H18: at (3.510, -3.244, 0.969)
H19: at (4.270, -1.155, 0.285)

## CCC/N=C\c1ccc(Cl)cc1

Bonds of each atom but hydrogen, with their lengths:
C1: C2 1.521, H13 1.091, H14 1.089, H15 1.089
C2: C1 1.521, C3 1.521, H16 1.092, H17 1.090
C3: C2 1.521, N4 1.455, H18 1.095, H19 1.093
N4: C3 1.455, C5 1.272
C5: N4 1.272, C6 1.482, H20 1.090
C6: C5 1.482, C7 1.396, C12 1.397
C7: C6 1.396, C8 1.389, H21 1.080
C8: C7 1.389, C9 1.389, H22 1.079
C9: C8 1.389, Cl10 1.730, C11 1.389
Cl10: C9 1.730
C11: C9 1.389, C12 1.387, H23 1.079
C12: C6 1.397, C11 1.387, H24 1.082

Angles: C1–C2–C3 112°, C2–C3–N4 109°, C3–N4–C5 122°, N4–C5–C6 130°, C5–C6–C7 123°, C5–C6–C12 118°, C7–C6–C12 119°, C6–C7–C8 121°, C7–C8–C9 119°, C8–C9–Cl10 119°, C8–C9–C11 121°, Cl10–C9–C11 119°, C9–C11–C12 119°, C6–C12–C11 121°

N4=C5 Z: C3 and C6 on the same side

C1: at (2.007, 1.714, 2.054)
C2: at (1.107, 0.738, 2.797)
C3: at (0.292, -0.122, 1.844)
N4: at (1.189, -0.978, 1.082)
C5: at (0.969, -1.251, -0.141)
C6: at (-0.162, -0.867, -1.019)
C7: at (-1.492, -0.847, -0.595)
C8: at (-2.515, -0.519, -1.476)
C9: at (-2.203, -0.202, -2.792)
Cl10: at (-3.473, 0.212, -3.891)
C11: at (-0.890, -0.227, -3.244)
C12: at (0.118, -0.574, -2.356)
H13: at (1.418, 2.381, 1.423)
H14: at (2.707, 1.176, 1.416)
H15: at (2.583, 2.327, 2.745)
H16: at (0.420, 1.284, 3.447)
H17: at (1.706, 0.083, 3.430)
H18: at (-0.325, 0.518, 1.205)
H19: at (-0.378, -0.768, 2.418)
H20: at (1.735, -1.846, -0.638)
H21: at (-1.740, -1.115, 0.421)
H22: at (-3.545, -0.515, -1.154)
H23: at (-0.670, 0.012, -4.273)
H24: at (1.142, -0.614, -2.703)